**Computed conformers (isolated molecules, atoms numbered as in the SMILES, hydrogens last, from a machine-learned potential, ±0.1 kcal/mol)**

**COc1nc(C(=O)O)[nH]c1C**

| conformer | shape | ΔE (kcal/mol) |
| --- | --- | --- |
| 1 | C1-O2-C3-N4 -2°; N4-C5-C6-O7 180°; C5-C6-O8-H15 0°; hydrogen bond O8-H···N4 2.18 Å | 0.00 |
| 2 | C1-O2-C3-N4 -2°; N4-C5-C6-O7 -180°; C5-C6-O8-H15 -180° | 1.69 |
| 3 | C1-O2-C3-N4 0°; N4-C5-C6-O7 -1°; C5-C6-O8-H15 180° | 3.46 |

**C=C[C@H](O/C=C/C(F)F)c1ccc(OC)cc1**

| conformer | shape | ΔE (kcal/mol) |
| --- | --- | --- |
| 1 | C1-C2-C3-O4 -123°; C2-C3-O4-C5 166°; C3-O4-C5-C6 2°; C5-C6-C7-F8 -124°; C2-C3-C10-C11 -99° | 0.00 |
| 2 | C1-C2-C3-O4 0°; C2-C3-O4-C5 165°; C3-O4-C5-C6 2°; C5-C6-C7-F8 -122°; C2-C3-C10-C11 -105° | 0.07 |
| 3 | C1-C2-C3-O4 131°; C2-C3-O4-C5 164°; C3-O4-C5-C6 2°; C5-C6-C7-F8 -5°; C2-C3-C10-C11 84° | 0.87 |
| 4 | C1-C2-C3-O4 -124°; C2-C3-O4-C5 167°; C3-O4-C5-C6 2°; C5-C6-C7-F8 -3°; C2-C3-C10-C11 -93° | 1.18 |
| 5 | C1-C2-C3-O4 -122°; C2-C3-O4-C5 176°; C3-O4-C5-C6 -176°; C5-C6-C7-F8 -121°; C2-C3-C10-C11 -99° | 1.25 |

**C=C[C@H](O/C=C\C(F)F)c1ccc(OC)cc1**

| conformer | shape | ΔE (kcal/mol) |
| --- | --- | --- |
| 1 | C1-C2-C3-O4 3°; C2-C3-O4-C5 174°; C3-O4-C5-C6 -170°; C5-C6-C7-F8 125°; C2-C3-C10-C11 64° | 0.00 |
| 2 | C1-C2-C3-O4 3°; C2-C3-O4-C5 175°; C3-O4-C5-C6 -174°; C5-C6-C7-F8 126°; C2-C3-C10-C11 65° | 0.06 |
| 3 | C1-C2-C3-O4 7°; C2-C3-O4-C5 75°; C3-O4-C5-C6 -174°; C5-C6-C7-F8 121°; C2-C3-C10-C11 52° | 0.19 |
| 4 | C1-C2-C3-O4 -121°; C2-C3-O4-C5 67°; C3-O4-C5-C6 176°; C5-C6-C7-F8 119°; C2-C3-C10-C11 -104° | 0.39 |
| 5 | C1-C2-C3-O4 -121°; C2-C3-O4-C5 70°; C3-O4-C5-C6 -168°; C5-C6-C7-F8 -114°; C2-C3-C10-C11 -44° | 0.41 |

**C=C[C@H]1CCC[C@@H]1C(=O)O**

| conformer | shape | ΔE (kcal/mol) |
| --- | --- | --- |
| 1 | C1-C2-C3-C4 120°; C6-C7-C8-O9 -28°; C7-C8-O10-H22 176° | 0.00 |
| 2 | C1-C2-C3-C4 -119°; C6-C7-C8-O9 116°; C7-C8-O10-H22 -180° | 0.68 |
| 3 | C1-C2-C3-C4 7°; C6-C7-C8-O9 140°; C7-C8-O10-H22 -177° | 1.05 |
| 4 | C1-C2-C3-C4 -6°; C6-C7-C8-O9 -109°; C7-C8-O10-H22 -179° | 1.20 |
| 5 | C1-C2-C3-C4 123°; C6-C7-C8-O9 -103°; C7-C8-O10-H22 -178° | 1.24 |

**COc1ccc(C[SiH2]c2ccc(C)cc2)cc1**

| conformer | shape | ΔE (kcal/mol) |
| --- | --- | --- |
| 1 | C1-O2-C3-C4 179°; C5-C6-C7-Si8 80°; C6-C7-Si8-C9 57°; C7-Si8-C9-C10 -75° | 0.00 |
| 2 | C1-O2-C3-C4 2°; C5-C6-C7-Si8 -92°; C6-C7-Si8-C9 57°; C7-Si8-C9-C10 -78° | 0.03 |
| 3 | C1-O2-C3-C4 -179°; C5-C6-C7-Si8 -94°; C6-C7-Si8-C9 58°; C7-Si8-C9-C10 -76° | 0.05 |
| 4 | C1-O2-C3-C4 1°; C5-C6-C7-Si8 92°; C6-C7-Si8-C9 -56°; C7-Si8-C9-C10 -89° | 0.10 |
| 5 | C1-O2-C3-C4 -178°; C5-C6-C7-Si8 -90°; C6-C7-Si8-C9 61°; C7-Si8-C9-C10 -79° | 0.12 |

**OC[C@H]1CCCO1**

| conformer | shape | ΔE (kcal/mol) |
| --- | --- | --- |
| 1 | H8-O1-C2-C3 -55°; O1-C2-C3-C4 -56° | 0.00 |
| 2 | H8-O1-C2-C3 49°; O1-C2-C3-C4 -177° | 0.43 |
| 3 | H8-O1-C2-C3 72°; O1-C2-C3-C4 69° | 2.37 |
| 4 | H8-O1-C2-C3 178°; O1-C2-C3-C4 70° | 2.47 |
| 5 | H8-O1-C2-C3 175°; O1-C2-C3-C4 65° | 2.74 |